Enthalpies of homolysis, calculated (gas phase, 298.15 K, some bonds left out, ±3 kJ/mol)

**CC(=O)Nc1cccc2cc(S(C)(=O)=O)[nH]c12**

{"bond": "C-H", "radicals_formed": "CC(=O)Nc1cccc2[c]c(S(C)(=O)=O)[nH]c12 + [H]", "enthalpy_of_homolysis_kj_per_mol": 507.7}
{"bond": "C-H", "radicals_formed": "CC(=O)Nc1cc[c]c2cc(S(C)(=O)=O)[nH]c12 + [H]", "enthalpy_of_homolysis_kj_per_mol": 477.9}
{"bond": "C-H", "radicals_formed": "CC(=O)Nc1c[c]cc2cc(S(C)(=O)=O)[nH]c12 + [H]", "enthalpy_of_homolysis_kj_per_mol": 475.2}
{"bond": "C-H", "radicals_formed": "CC(=O)Nc1[c]ccc2cc(S(C)(=O)=O)[nH]c12 + [H]", "enthalpy_of_homolysis_kj_per_mol": 474.6}
{"bond": "C-N", "radicals_formed": "CC([NH])=O + CS(=O)(=O)c1cc2ccc[c]c2[nH]1", "enthalpy_of_homolysis_kj_per_mol": 472.1}
{"bond": "C-H", "radicals_formed": "[CH2]S(=O)(=O)c1cc2cccc(NC(C)=O)c2[nH]1 + [H]", "enthalpy_of_homolysis_kj_per_mol": 434.0}
{"bond": "C-H", "radicals_formed": "[CH2]C(=O)Nc1cccc2cc(S(C)(=O)=O)[nH]c12 + [H]", "enthalpy_of_homolysis_kj_per_mol": 410.4}
{"bond": "N-H", "radicals_formed": "CC(=O)[N]c1cccc2cc(S(C)(=O)=O)[nH]c12 + [H]", "enthalpy_of_homolysis_kj_per_mol": 388.6}
{"bond": "N-H", "radicals_formed": "CC(=O)Nc1cccc2c1[N]C(S(C)(=O)=O)=C2 + [H]", "enthalpy_of_homolysis_kj_per_mol": 379.6}
{"bond": "C-C", "radicals_formed": "[CH3] + CS(=O)(=O)c1cc2cccc(N[C]=O)c2[nH]1", "enthalpy_of_homolysis_kj_per_mol": 377.2}
{"bond": "C-S", "radicals_formed": "CC(=O)Nc1cccc2c[c][nH]c12 + C[S](=O)=O", "enthalpy_of_homolysis_kj_per_mol": 367.4}
{"bond": "C-N", "radicals_formed": "C[C]=O + CS(=O)(=O)c1cc2cccc([NH])c2[nH]1", "enthalpy_of_homolysis_kj_per_mol": 335.7}
{"bond": "C-S", "radicals_formed": "CC(=O)Nc1cccc2cc([S](=O)=O)[nH]c12 + [CH3]", "enthalpy_of_homolysis_kj_per_mol": 303.3}

**CC(=O)Nc1cccc2cc(S)[nH]c12**

{"bond": "C-H", "radicals_formed": "CC(=O)Nc1cccc2[c]c(S)[nH]c12 + [H]", "enthalpy_of_homolysis_kj_per_mol": 504.1}
{"bond": "C-H", "radicals_formed": "CC(=O)Nc1cc[c]c2cc(S)[nH]c12 + [H]", "enthalpy_of_homolysis_kj_per_mol": 476.4}
{"bond": "C-H", "radicals_formed": "CC(=O)Nc1c[c]cc2cc(S)[nH]c12 + [H]", "enthalpy_of_homolysis_kj_per_mol": 474.4}
{"bond": "C-H", "radicals_formed": "CC(=O)Nc1[c]ccc2cc(S)[nH]c12 + [H]", "enthalpy_of_homolysis_kj_per_mol": 474.1}
{"bond": "C-H", "radicals_formed": "[CH2]C(=O)Nc1cccc2cc(S)[nH]c12 + [H]", "enthalpy_of_homolysis_kj_per_mol": 409.8}
{"bond": "C-S", "radicals_formed": "CC(=O)Nc1cccc2c[c][nH]c12 + [SH]", "enthalpy_of_homolysis_kj_per_mol": 393.3}
{"bond": "N-H", "radicals_formed": "CC(=O)[N]c1cccc2cc(S)[nH]c12 + [H]", "enthalpy_of_homolysis_kj_per_mol": 384.8}
{"bond": "C-C", "radicals_formed": "[CH3] + O=[C]Nc1cccc2cc(S)[nH]c12", "enthalpy_of_homolysis_kj_per_mol": 375.2}
{"bond": "N-H", "radicals_formed": "CC(=O)Nc1cccc2c1[N]C(S)=C2 + [H]", "enthalpy_of_homolysis_kj_per_mol": 365.8}
{"bond": "C-N", "radicals_formed": "C[C]=O + [NH]c1cccc2cc(S)[nH]c12", "enthalpy_of_homolysis_kj_per_mol": 334.7}
{"bond": "S-H", "radicals_formed": "CC(=O)Nc1cccc2cc([S])[nH]c12 + [H]", "enthalpy_of_homolysis_kj_per_mol": 306.6}

**CC(=O)Oc1cc2cccc(Br)c2[nH]1**

{"bond": "C-H", "radicals_formed": "CC(=O)Oc1[c]c2cccc(Br)c2[nH]1 + [H]", "enthalpy_of_homolysis_kj_per_mol": 507.9}
{"bond": "C-H", "radicals_formed": "CC(=O)Oc1cc2cc[c]c(Br)c2[nH]1 + [H]", "enthalpy_of_homolysis_kj_per_mol": 478.6}
{"bond": "C-H", "radicals_formed": "CC(=O)Oc1cc2[c]ccc(Br)c2[nH]1 + [H]", "enthalpy_of_homolysis_kj_per_mol": 475.7}
{"bond": "C-H", "radicals_formed": "CC(=O)Oc1cc2c[c]cc(Br)c2[nH]1 + [H]", "enthalpy_of_homolysis_kj_per_mol": 473.0}
{"bond": "C-O", "radicals_formed": "CC([O])=O + Brc1cccc2c[c][nH]c12", "enthalpy_of_homolysis_kj_per_mol": 444.8}
{"bond": "C-H", "radicals_formed": "[CH2]C(=O)Oc1cc2cccc(Br)c2[nH]1 + [H]", "enthalpy_of_homolysis_kj_per_mol": 410.3}
{"bond": "C-C", "radicals_formed": "[CH3] + O=[C]Oc1cc2cccc(Br)c2[nH]1", "enthalpy_of_homolysis_kj_per_mol": 399.6}
{"bond": "N-H", "radicals_formed": "CC(=O)OC1=Cc2cccc(Br)c2[N]1 + [H]", "enthalpy_of_homolysis_kj_per_mol": 382.7}
{"bond": "C-Br", "radicals_formed": "CC(=O)Oc1cc2ccc[c]c2[nH]1 + [Br]", "enthalpy_of_homolysis_kj_per_mol": 352.6}
{"bond": "C-O", "radicals_formed": "C[C]=O + [O]c1cc2cccc(Br)c2[nH]1", "enthalpy_of_homolysis_kj_per_mol": 249.2}

**CC(=O)Oc1cc2cccc(C#N)c2[nH]1**

{"bond": "C-C", "radicals_formed": "CC(=O)Oc1cc2ccc[c]c2[nH]1 + [C]#N", "enthalpy_of_homolysis_kj_per_mol": 570.0}
{"bond": "C-H", "radicals_formed": "CC(=O)Oc1[c]c2cccc(C#N)c2[nH]1 + [H]", "enthalpy_of_homolysis_kj_per_mol": 508.0}
{"bond": "C-H", "radicals_formed": "CC(=O)Oc1cc2cc[c]c(C#N)c2[nH]1 + [H]", "enthalpy_of_homolysis_kj_per_mol": 480.6}
{"bond": "C-H", "radicals_formed": "CC(=O)Oc1cc2c[c]cc(C#N)c2[nH]1 + [H]", "enthalpy_of_homolysis_kj_per_mol": 475.3}
{"bond": "C-H", "radicals_formed": "CC(=O)Oc1cc2[c]ccc(C#N)c2[nH]1 + [H]", "enthalpy_of_homolysis_kj_per_mol": 474.6}
{"bond": "C-O", "radicals_formed": "CC([O])=O + N#Cc1cccc2c[c][nH]c12", "enthalpy_of_homolysis_kj_per_mol": 444.9}
{"bond": "C-H", "radicals_formed": "[CH2]C(=O)Oc1cc2cccc(C#N)c2[nH]1 + [H]", "enthalpy_of_homolysis_kj_per_mol": 410.6}
{"bond": "C-C", "radicals_formed": "[CH3] + N#Cc1cccc2cc(O[C]=O)[nH]c12", "enthalpy_of_homolysis_kj_per_mol": 401.0}
{"bond": "N-H", "radicals_formed": "CC(=O)OC1=Cc2cccc(C#N)c2[N]1 + [H]", "enthalpy_of_homolysis_kj_per_mol": 386.7}
{"bond": "C-O", "radicals_formed": "C[C]=O + N#Cc1cccc2cc([O])[nH]c12", "enthalpy_of_homolysis_kj_per_mol": 252.8}

**CC(=O)Oc1cc2cccc(C(C)(C)C)c2[nH]1**

{"bond": "C-H", "radicals_formed": "CC(=O)Oc1[c]c2cccc(C(C)(C)C)c2[nH]1 + [H]", "enthalpy_of_homolysis_kj_per_mol": 507.4}
{"bond": "C-H", "radicals_formed": "CC(=O)Oc1cc2[c]ccc(C(C)(C)C)c2[nH]1 + [H]", "enthalpy_of_homolysis_kj_per_mol": 474.4}
{"bond": "C-H", "radicals_formed": "CC(=O)Oc1cc2c[c]cc(C(C)(C)C)c2[nH]1 + [H]", "enthalpy_of_homolysis_kj_per_mol": 471.7}
{"bond": "C-H", "radicals_formed": "CC(=O)Oc1cc2cc[c]c(C(C)(C)C)c2[nH]1 + [H]", "enthalpy_of_homolysis_kj_per_mol": 466.0}
{"bond": "C-O", "radicals_formed": "CC([O])=O + CC(C)(C)c1cccc2c[c][nH]c12", "enthalpy_of_homolysis_kj_per_mol": 446.5}
{"bond": "C-H", "radicals_formed": "[CH2]C(C)(C)c1cccc2cc(OC(C)=O)[nH]c12 + [H]", "enthalpy_of_homolysis_kj_per_mol": 420.5}
{"bond": "C-H", "radicals_formed": "[CH2]C(=O)Oc1cc2cccc(C(C)(C)C)c2[nH]1 + [H]", "enthalpy_of_homolysis_kj_per_mol": 416.1}
{"bond": "C-C", "radicals_formed": "CC(=O)Oc1cc2ccc[c]c2[nH]1 + C[C](C)C", "enthalpy_of_homolysis_kj_per_mol": 414.2}
{"bond": "C-C", "radicals_formed": "[CH3] + CC(C)(C)c1cccc2cc(O[C]=O)[nH]c12", "enthalpy_of_homolysis_kj_per_mol": 400.2}
{"bond": "N-H", "radicals_formed": "CC(=O)OC1=Cc2cccc(C(C)(C)C)c2[N]1 + [H]", "enthalpy_of_homolysis_kj_per_mol": 366.5}
{"bond": "C-C", "radicals_formed": "C[C](C)c1cccc2cc(OC(C)=O)[nH]c12 + [CH3]", "enthalpy_of_homolysis_kj_per_mol": 316.7}
{"bond": "C-O", "radicals_formed": "C[C]=O + CC(C)(C)c1cccc2cc([O])[nH]c12", "enthalpy_of_homolysis_kj_per_mol": 246.5}

**CC(=O)Oc1cc2cccc(C(N)=O)c2[nH]1**

{"bond": "C-H", "radicals_formed": "CC(=O)Oc1[c]c2cccc(C(N)=O)c2[nH]1 + [H]", "enthalpy_of_homolysis_kj_per_mol": 505.2}
{"bond": "C-H", "radicals_formed": "CC(=O)Oc1cc2[c]ccc(C(N)=O)c2[nH]1 + [H]", "enthalpy_of_homolysis_kj_per_mol": 474.0}
{"bond": "C-H", "radicals_formed": "CC(=O)Oc1cc2c[c]cc(C(N)=O)c2[nH]1 + [H]", "enthalpy_of_homolysis_kj_per_mol": 473.8}
{"bond": "C-H", "radicals_formed": "CC(=O)Oc1cc2cc[c]c(C(N)=O)c2[nH]1 + [H]", "enthalpy_of_homolysis_kj_per_mol": 465.7}
{"bond": "N-H", "radicals_formed": "CC(=O)Oc1cc2cccc(C([NH])=O)c2[nH]1 + [H]", "enthalpy_of_homolysis_kj_per_mol": 464.5}
{"bond": "C-C", "radicals_formed": "CC(=O)Oc1cc2ccc[c]c2[nH]1 + N[C]=O", "enthalpy_of_homolysis_kj_per_mol": 444.3}
{"bond": "C-O", "radicals_formed": "CC([O])=O + NC(=O)c1cccc2c[c][nH]c12", "enthalpy_of_homolysis_kj_per_mol": 441.7}
{"bond": "C-N", "radicals_formed": "CC(=O)Oc1cc2cccc([C]=O)c2[nH]1 + [NH2]", "enthalpy_of_homolysis_kj_per_mol": 416.1}
{"bond": "C-H", "radicals_formed": "[CH2]C(=O)Oc1cc2cccc(C(N)=O)c2[nH]1 + [H]", "enthalpy_of_homolysis_kj_per_mol": 409.9}
{"bond": "C-C", "radicals_formed": "[CH3] + NC(=O)c1cccc2cc(O[C]=O)[nH]c12", "enthalpy_of_homolysis_kj_per_mol": 395.3}
{"bond": "N-H", "radicals_formed": "CC(=O)OC1=Cc2cccc(C(N)=O)c2[N]1 + [H]", "enthalpy_of_homolysis_kj_per_mol": 371.5}
{"bond": "C-O", "radicals_formed": "C[C]=O + NC(=O)c1cccc2cc([O])[nH]c12", "enthalpy_of_homolysis_kj_per_mol": 251.1}